**Vibrations (computed, isolated molecules, harmonic)**

NC(=O)[C@@H]1C[C@@H](C2CC2)CCC1=O, C10H15NO2

Harmonic vibrations (cm^-1): 37, 52, 65, 100, 146, 164, 186, 255, 290, 304, 347, 399, 419, 435, 462, 503, 518, 575, 652, 700, 710, 767, 784, 805, 832, 859, 889, 911, 937, 974, 992, 999, 1050, 1061, 1078, 1097, 1106, 1136, 1150, 1160, 1165, 1203, 1218, 1225, 1253, 1280, 1288, 1300, 1317, 1341, 1360, 1366, 1385, 1396, 1444, 1466, 1474, 1480, 1504, 1519, 1630, 1752, 1768, 3012, 3017, 3025, 3035, 3065, 3084, 3104, 3114, 3138, 3140, 3145, 3226, 3239, 3591, 3733
Zero-point energy: 151.1 kcal/mol
Entropy at 298.15 K (vibrations below 60 cm^-1 counted as 60): 466.8 J/(mol K)
Rotational constants (GHz): 1.352, 0.556, 0.446

NC(=O)[C@@H]1C[C@H](Cc2ccccc2)CCC1=O, C14H17NO2

Harmonic vibrations (cm^-1): 26, 33, 45, 56, 74, 128, 143, 193, 222, 264, 303, 326, 352, 374, 399, 411, 434, 457, 467, 526, 566, 596, 617, 629, 676, 712, 724, 760, 764, 782, 833, 835, 856, 859, 909, 928, 934, 987, 998, 1003, 1005, 1019, 1044, 1051, 1073, 1087, 1110, 1112, 1142, 1146, 1153, 1173, 1198, 1199, 1236, 1259, 1262, 1283, 1306, 1327, 1333, 1349, 1354, 1368, 1380, 1391, 1400, 1408, 1480, 1487, 1490, 1495, 1508, 1533, 1612, 1632, 1654, 1748, 1766, 2999, 3017, 3022, 3030, 3038, 3048, 3076, 3093, 3102, 3124, 3166, 3170, 3186, 3196, 3208, 3538, 3702
Zero-point energy: 180.8 kcal/mol
Entropy at 298.15 K (vibrations below 60 cm^-1 counted as 60): 521.6 J/(mol K)
Rotational constants (GHz): 1.198, 0.206, 0.189

NC(=O)[C@@H]1C[C@@H](Cl)CCC1=O, C7H10ClNO2

Harmonic vibrations (cm^-1): 23, 67, 96, 171, 221, 275, 304, 354, 374, 382, 449, 466, 548, 579, 587, 650, 663, 740, 763, 780, 848, 889, 932, 972, 1010, 1061, 1083, 1103, 1146, 1151, 1160, 1211, 1248, 1280, 1295, 1342, 1349, 1363, 1379, 1386, 1403, 1476, 1485, 1498, 1613, 1747, 1767, 3021, 3035, 3039, 3050, 3108, 3113, 3129, 3139, 3543, 3702
Zero-point energy: 106.6 kcal/mol
Entropy at 298.15 K (vibrations below 60 cm^-1 counted as 60): 421.3 J/(mol K)
Rotational constants (GHz): 1.463, 0.726, 0.548

NC(=O)[C@@H]1C[C@@H](F)CCC1=O, C7H10FNO2

Harmonic vibrations (cm^-1): 25, 70, 110, 177, 216, 271, 316, 374, 375, 405, 421, 480, 553, 599, 634, 676, 738, 759, 777, 845, 866, 914, 963, 980, 1031, 1060, 1091, 1108, 1144, 1154, 1169, 1227, 1253, 1293, 1338, 1347, 1380, 1386, 1392, 1394, 1409, 1479, 1484, 1497, 1610, 1747, 1768, 3039, 3048, 3050, 3056, 3081, 3109, 3130, 3132, 3542, 3710
Zero-point energy: 107.5 kcal/mol
Entropy at 298.15 K (vibrations below 60 cm^-1 counted as 60): 414.0 J/(mol K)
Rotational constants (GHz): 1.715, 0.906, 0.655

NC(=O)[C@@H]1C[C@@H](N)CCC1=O, C7H12N2O2

Harmonic vibrations (cm^-1): 31, 74, 114, 200, 217, 265, 282, 317, 375, 382, 402, 416, 467, 552, 599, 627, 675, 730, 761, 781, 836, 851, 893, 931, 954, 1002, 1037, 1060, 1075, 1109, 1124, 1145, 1155, 1214, 1238, 1268, 1289, 1339, 1351, 1380, 1384, 1400, 1412, 1417, 1474, 1492, 1504, 1609, 1658, 1742, 1764, 2985, 3038, 3042, 3052, 3058, 3085, 3105, 3130, 3498, 3538, 3584, 3710
Zero-point energy: 123.2 kcal/mol
Entropy at 298.15 K (vibrations below 60 cm^-1 counted as 60): 419.4 J/(mol K)
Rotational constants (GHz): 1.707, 0.920, 0.661

NC(=O)[C@@H]1C[C@H](N)CCC1=O, C7H12N2O2

Harmonic vibrations (cm^-1): 37, 74, 126, 179, 218, 260, 269, 322, 356, 374, 415, 436, 456, 492, 563, 614, 671, 728, 763, 782, 846, 854, 884, 920, 984, 1011, 1055, 1070, 1085, 1105, 1137, 1144, 1161, 1238, 1242, 1282, 1292, 1319, 1332, 1352, 1379, 1406, 1413, 1429, 1481, 1495, 1512, 1611, 1660, 1747, 1767, 2942, 3031, 3038, 3040, 3045, 3089, 3104, 3126, 3499, 3542, 3584, 3707
Zero-point energy: 123.1 kcal/mol
Entropy at 298.15 K (vibrations below 60 cm^-1 counted as 60): 421.5 J/(mol K)
Rotational constants (GHz): 1.659, 0.859, 0.615